## Geometry, computed (isolated molecules, Å, at the energy minimum)

41
C14H17Br2F3N2O3
N 1.651 -2.605 -1.449
O 1.392 0.717 1.313
C -0.835 3.123 -0.586
C 0.114 1.278 0.864
H -1.162 -1.668 -0.484
H 2.440 -4.615 -1.433
C 0.841 0.066 -1.227
H 1.248 2.695 -0.288
Br 0.983 -5.460 -4.290
H 0.114 -1.570 0.706
H -1.805 1.801 1.649
C -1.476 0.943 -1.041
H -1.738 3.285 0.015
N 0.543 -2.821 -3.360
C -0.898 1.318 2.013
F 3.276 0.682 2.346
H -2.746 -0.515 1.063
H -2.358 1.076 -0.405
H 1.678 -0.408 -0.727
C -1.263 -0.058 2.535
C 0.884 -2.017 -2.323
H 1.153 0.997 -1.692
H -2.042 -1.927 1.827
C -0.324 0.299 -0.256
H -0.005 -2.571 -4.162
H -0.513 1.948 2.814
C 0.327 2.684 0.295
C 2.047 1.171 2.385
F 1.499 0.780 3.545
H -0.591 4.060 -1.082
H -0.415 -0.532 3.019
H 0.444 3.401 1.106
O -1.107 2.184 -1.605
Br -2.579 0.147 3.964
C -0.767 -1.051 0.325
H -1.747 0.290 -1.868
C -1.811 -0.938 1.435
C 1.840 -3.888 -1.948
F 2.134 2.505 2.443
O 0.406 -0.771 -2.315
C 1.167 -4.032 -3.118
SMILES: FC(F)(F)O[C@@]12CCOC[C@]1(COc1ncc(Br)[nH]1)CC[C@H](Br)C2

27
C9H13NO4
H 1.424 1.897 2.766
C 1.439 2.745 0.849
C -2.525 0.682 0.577
C -0.460 1.413 1.822
C 0.389 -2.813 -2.345
H -0.211 -2.953 -0.264
H -0.614 -2.905 -2.756
H 1.331 -2.169 -0.500
H 0.932 -2.125 -2.989
H -0.961 2.360 2.019
H -0.738 1.471 -0.315
C 1.042 -4.121 -2.387
N 1.562 -5.153 -2.394
O -0.788 -0.363 -1.856
C -1.023 0.850 0.533
C -0.349 -0.928 -0.887
H 2.937 3.502 0.035
H -2.997 1.653 0.718
C 0.332 -2.274 -0.920
C 1.043 1.631 1.779
H -2.809 0.033 1.405
H 1.571 0.725 1.482
O 2.766 2.749 0.614
H -2.890 0.256 -0.354
O 0.693 3.558 0.369
O -0.393 -0.449 0.361
H -0.704 0.730 2.637
SMILES: C[C@@H](CCC(=O)O)OC(=O)CCC#N

31
C13H16O2
H 1.689 1.690 -2.793
H 1.037 -0.576 -1.674
O -0.817 1.125 -2.089
H 1.728 3.020 -1.608
H -1.158 -3.747 3.696
C 0.206 -0.771 2.802
H 2.516 1.384 0.153
C -0.124 -2.726 1.468
H -2.296 1.349 -4.201
C 0.593 -0.063 1.672
C 0.269 1.359 -1.195
H 0.866 0.980 1.771
H 0.277 -2.512 -0.628
C 0.629 -0.676 0.418
C -2.674 1.863 -3.321
C -0.155 -2.117 2.719
H 0.345 -3.258 4.468
C 2.315 0.957 -0.828
H 3.218 0.490 -1.208
C 0.264 -2.017 0.335
H -0.090 1.908 -0.326
H -3.350 1.183 -2.807
C 1.029 0.086 -0.806
O -1.286 3.321 -1.997
H -3.202 2.766 -3.607
H -1.094 -2.263 4.649
C -1.538 2.217 -2.408
H -0.408 -3.767 1.376
H 0.184 -0.273 3.762
C -0.540 -2.888 3.950
C 1.568 1.955 -1.743
SMILES: CC(=O)O[C@@H]1CC[C@H]1c1ccc(C)cc1

35
C10H17ClN4OS2
H 0.515 -1.748 -0.706
H 1.840 -0.082 -2.876
C 1.413 3.756 -1.163
C -1.064 0.455 -1.052
H 1.337 -2.625 1.511
H -1.451 1.167 -1.780
C 1.010 -0.831 -0.387
C 1.123 1.615 -0.933
H -0.999 -3.367 3.563
N 0.713 2.741 -1.594
H 2.081 -0.954 -0.583
H 1.586 5.777 -1.063
Cl 0.008 -1.460 -3.354
C 0.455 0.301 -1.254
H -0.808 0.450 0.840
H -2.149 -4.034 2.314
S -3.531 -1.608 1.508
S 2.566 3.283 0.034
H 0.427 5.186 -2.150
N 1.283 5.021 -1.649
C -1.948 -1.822 2.287
O -1.390 0.943 0.232
N 0.736 -0.632 1.038
C -1.506 -3.222 2.620
H 1.479 -0.069 1.429
H -3.197 -0.502 0.825
C -0.803 -2.447 1.545
H -1.687 -1.058 3.008
H 0.689 -1.663 2.839
H 0.405 0.853 -3.342
C 0.769 0.035 -2.729
H -1.030 -2.753 0.532
C 0.572 -1.884 1.777
H -1.532 -0.518 -1.237
N 2.087 1.694 -0.047
SMILES: Nc1nc([C@@](CO)(CCl)CNC[C@H]2C[C@@H]2S)ns1

18
C5H9BO2S
H 0.289 0.311 3.127
H -1.386 -0.805 0.773
C -0.189 0.424 2.166
S 1.057 2.672 -0.021
H 0.324 -1.812 -0.522
H -0.037 1.469 -2.204
C 0.037 0.667 -1.475
H 1.641 -0.200 1.127
O -0.881 -0.799 -3.257
H -0.207 -1.765 1.780
B -0.311 -0.751 -2.019
H -1.039 -1.703 -3.535
O -0.058 -1.938 -1.392
C -0.482 -0.807 1.362
C 0.484 1.016 -0.254
H 1.036 2.662 1.315
C 0.626 0.126 0.933
H -0.904 1.231 2.095
SMILES: OB(O)/C=C(/S)C1CC1